## Electron affinities of radicals, computed (isolated molecules, 298.15 K, machine-learned potential, ±2 kJ/mol)

| radical | anion | electron affinity (kJ/mol) |
| --- | --- | --- |
| [NH]Nc1nnno1 | [NH-]Nc1nnno1 | 149.1 |
| C#CC1=N[N]CC1 | C#CC1=N[N-]CC1 | 155.1 |
| Cc1cocc1CC[O] | Cc1cocc1CC[O-] | 205.3 |
| N[N]c1nnno1 | N[N-]c1nnno1 | 227.1 |
| CC(=O)[CH]N(C)C(=O)Cc1ccncc1 | CC(=O)[CH-]N(C)C(=O)Cc1ccncc1 | 230.5 |
| [CH2]C(=O)CN(C)C(=O)Cc1ccncc1 | [CH2-]C(=O)CN(C)C(=O)Cc1ccncc1 | 248.6 |
| CC(=O)CN(C)C(=O)[CH]c1ccncc1 | CC(=O)CN(C)C(=O)[CH-]c1ccncc1 | 249.6 |
| [CH2]C(=O)Oc1ccc2ccc([N+](=O)[O-])cc2n1 | [CH2-]C(=O)Oc1ccc2ccc([N+](=O)[O-])cc2n1 | 264.6 |
| [C]#CC1=NNCC1 | [C-]#CC1=NNCC1 | 288.6 |